Calculated electron affinities of radicals (isolated molecules, 298.15 K, from a machine-learned potential, ±0.6 kcal/mol):

radical	anion	electron affinity (kcal/mol)
[CH2]C(=O)C(N)C(=O)NCC(F)(F)F	[CH2-]C(=O)C(N)C(=O)NCC(F)(F)F	61.3
CC(=O)[C](N)C(=O)NCC(F)(F)F	CC(=O)[C-](N)C(=O)NCC(F)(F)F	49.2
CC(=O)C(N)C(=O)[N]CC(F)(F)F	CC(=O)C(N)C(=O)[N-]CC(F)(F)F	87.4
[CH2]C(=O)CC1CC1Oc1ccccc1	[CH2-]C(=O)CC1CC1Oc1ccccc1	51.2
CC(=O)[CH]C1CC1Oc1ccccc1	CC(=O)[CH-]C1CC1Oc1ccccc1	48.3
CCCC[C](C)C=O	CCCC[C-](C)C=O	36.9
[CH2]C(=O)c1oc(C=C)cc1C#N	C=Cc1cc(C#N)c(C([CH2-])=O)o1	59.6
[C]#Cc1nccnn1	[C-]#Cc1nccnn1	86.2